**Reaction enthalpies from bond strengths (computed, gas phase, 298.15 K, bond dissociation enthalpies in kJ/mol, from a machine-learned potential, ±2 kJ/mol)**

CC(=O)OC(=C[Si](C)(C)C)C1CC1 + ammonia, N -> C[Si](C)(C)N + C=C(OC(C)=O)C1CC1: ΔH -40.6 kJ/mol
  broken: Si-C in CC(=O)OC(=C[Si](C)(C)C)C1CC1 448.4, N-H in ammonia, N 448.6
  formed: Si-N in C[Si](C)(C)N 458.6, C-H in C=C(OC(C)=O)C1CC1 479.0